Distorted molecules, calculated positions (Å) and forces (meV/Å, ±9). Atoms in the order of the SMILES, hydrogens last

# Nc1ccc(BCO)cc1

Energy above the relaxed shape: 391 meV

atom x y z Fx Fy Fz
N1 2.201 -2.352 1.774 1217 -1088 2548
C2 1.390 -1.424 1.263 -2397 2328 -1759
C3 0.885 -1.556 -0.086 756 483 2360
C4 0.092 -0.594 -0.646 87 31 1327
C5 -0.292 0.551 0.095 90 722 -887
B6 -1.132 1.708 -0.452 -174 -1622 -1719
C7 -1.830 1.754 -1.900 1449 539 -35
O8 -1.619 0.664 -2.805 1007 -611 2119
C9 0.245 0.731 1.366 26 -739 841
C10 1.010 -0.251 1.986 861 -1026 -844
H11 2.161 -3.288 1.430 -101 -200 -456
H12 2.269 -2.363 2.806 28 153 -1111
H13 1.156 -2.449 -0.573 202 -847 -891
H14 -0.249 -0.778 -1.618 -608 163 -1192
H15 -1.324 2.626 0.219 -212 926 575
H16 -2.864 1.934 -1.736 -1228 62 135
H17 -1.463 2.691 -2.365 -61 -180 121
H18 -2.017 0.816 -3.627 -892 612 -1436
H19 -0.018 1.622 1.921 55 16 5
H20 1.434 -0.148 2.970 -107 280 301

# CCC/C(O)=C/OC(C)=O

Energy above the relaxed shape: 1043 meV

atom x y z Fx Fy Fz
C1 -0.488 2.659 -1.247 -174 -3598 930
C2 -1.557 1.654 -1.810 -101 235 2127
C3 -1.032 0.196 -1.810 -4878 155 -1139
C4 -0.707 -0.286 -0.511 -1068 -1287 3133
O5 -1.781 -0.364 0.452 -81 2052 -5084
C6 0.478 -0.774 -0.186 186 130 1027
O7 0.624 -1.228 1.103 168 -153 1681
C8 1.887 -1.569 1.542 -1890 -1481 314
C9 1.904 -2.101 2.960 -672 -209 449
O10 2.791 -1.643 0.792 1873 433 -1052
H11 -0.219 2.319 -0.200 -346 690 -1058
H12 0.403 2.550 -1.834 512 367 -347
H13 -0.888 3.614 -1.261 -433 1909 77
H14 -2.442 1.691 -1.113 726 -14 -814
H15 -1.879 1.997 -2.773 -143 -138 -628
H16 -0.231 0.123 -2.439 2270 -307 -1574
H17 -1.871 -0.529 -2.251 1556 1538 773
H18 -1.494 -0.734 1.224 1586 -1501 2927
H19 1.388 -0.771 -0.712 573 102 -1040
H20 2.936 -2.495 3.198 -1348 722 -163
H21 1.531 -1.294 3.626 664 -492 -117
H22 1.128 -2.920 3.087 1019 845 -422

# COc1ccc(-c2ccnc(SC)n2)cc1

Energy above the relaxed shape: 1712 meV

atom x y z Fx Fy Fz
C1 2.299 -3.614 3.249 1480 -809 439
O2 2.102 -3.647 1.852 2189 -4311 2713
C3 1.475 -2.701 1.330 -619 2269 -7094
C4 1.143 -1.523 1.870 -1341 2388 3714
C5 0.477 -0.507 1.178 28 102 -1075
C6 0.281 -0.635 -0.235 -310 3363 2299
C7 -0.249 0.546 -0.970 -1398 -1492 -217
C8 -0.199 0.646 -2.368 -1656 3501 2655
C9 -0.845 1.793 -2.917 343 -1539 -1340
N10 -1.580 2.648 -2.248 1112 -389 1576
C11 -1.495 2.360 -0.907 -4355 4776 -715
S12 -2.486 3.485 0.180 732 -510 -609
C13 -3.081 4.689 -1.005 1859 -720 -2347
N14 -1.045 1.402 -0.248 3111 -2945 660
C15 0.762 -1.719 -0.863 1563 -4040 -170
C16 1.396 -2.771 -0.147 -1653 1855 1977
H17 3.012 -2.836 3.508 -275 557 34
H18 1.363 -3.505 3.777 -134 -53 207
H19 2.862 -4.528 3.546 -945 313 -431
H20 1.297 -1.408 2.992 -271 115 -1632
H21 0.158 0.416 1.696 244 -741 -449
H22 0.351 0.013 -2.922 1686 -1923 -1895
H23 -0.829 1.939 -4.000 72 -77 232
H24 -3.691 4.188 -1.768 70 257 344
H25 -3.610 5.446 -0.527 -1026 1070 1073
H26 -2.224 5.184 -1.562 -915 -684 762
H27 0.614 -1.941 -1.908 37 458 -223
H28 1.699 -3.660 -0.624 371 -789 -486

# CO[C@@H](CF)N=O

Energy above the relaxed shape: 195 meV

atom x y z Fx Fy Fz
C1 -1.012 -1.452 -0.633 1359 -806 -444
O2 -0.501 -0.101 -0.706 -707 -1120 187
C3 0.341 0.187 0.336 -670 1755 -393
C4 1.160 1.420 -0.054 789 -781 -856
F5 2.175 1.006 -0.985 -1123 431 976
N6 -0.355 0.574 1.654 -830 -205 -332
O7 -1.567 0.499 1.596 1093 58 -31
H8 -0.131 -2.193 -0.671 -1198 1052 240
H9 -1.633 -1.647 0.246 242 256 -46
H10 -1.605 -1.647 -1.525 39 327 52
H11 0.968 -0.631 0.598 756 -759 339
H12 0.528 2.164 -0.575 376 -425 467
H13 1.683 1.804 0.821 -124 215 -158